Conformers, computed (isolated molecules, atoms numbered as in the SMILES, hydrogens last, ±0.004 eV):

C#CCCC(=O)C(=O)CN(C)C

conformer: shape | relative energy (eV)
1: C2-C3-C4-C5 -179°; C3-C4-C5-O6 2°; C4-C5-C7-O8 2°; C5-C7-C9-N10 176°; C7-C9-N10-C11 -166° | 0.000
2: C2-C3-C4-C5 -71°; C3-C4-C5-O6 -14°; C4-C5-C7-O8 3°; C5-C7-C9-N10 -176°; C7-C9-N10-C11 166° | 0.018
3: C2-C3-C4-C5 48°; C3-C4-C5-O6 -129°; C4-C5-C7-O8 20°; C5-C7-C9-N10 -177°; C7-C9-N10-C11 -72° | 0.023
4: C2-C3-C4-C5 52°; C3-C4-C5-O6 -122°; C4-C5-C7-O8 19°; C5-C7-C9-N10 179°; C7-C9-N10-C11 72° | 0.033
5: C2-C3-C4-C5 -71°; C3-C4-C5-O6 -16°; C4-C5-C7-O8 3°; C5-C7-C9-N10 -180°; C7-C9-N10-C11 66° | 0.033

C#CCCC(=O)C(=O)Cc1ccc([N+](=O)[O-])cc1

1: C2-C3-C4-C5 58°; C3-C4-C5-O6 -120°; C4-C5-C7-O8 20°; C5-C7-C9-C10 73°; C7-C9-C10-C11 -103° | 0.000
2: C2-C3-C4-C5 -66°; C3-C4-C5-O6 -28°; C4-C5-C7-O8 23°; C5-C7-C9-C10 71°; C7-C9-C10-C11 79° | 0.023
3: C2-C3-C4-C5 -178°; C3-C4-C5-O6 0°; C4-C5-C7-O8 12°; C5-C7-C9-C10 78°; C7-C9-C10-C11 79° | 0.032
4: C2-C3-C4-C5 71°; C3-C4-C5-O6 13°; C4-C5-C7-O8 7°; C5-C7-C9-C10 80°; C7-C9-C10-C11 -99° | 0.046
5: C2-C3-C4-C5 69°; C3-C4-C5-O6 15°; C4-C5-C7-O8 4°; C5-C7-C9-C10 83°; C7-C9-C10-C11 79° | 0.047

C#CCCC(=O)C(C)=O

1: C2-C3-C4-C5 180°; C3-C4-C5-O6 0°; C4-C5-C7-C8 -180° | 0.000
2: C2-C3-C4-C5 70°; C3-C4-C5-O6 14°; C4-C5-C7-C8 179° | 0.020
3: C2-C3-C4-C5 -50°; C3-C4-C5-O6 125°; C4-C5-C7-C8 163° | 0.033
4: C2-C3-C4-C5 -178°; C3-C4-C5-O6 99°; C4-C5-C7-C8 -179° | 0.060

C=C(C)CC(=O)C(=O)CBr

1: C1-C2-C4-C5 113°; C2-C4-C5-O6 -8°; C4-C5-C7-O8 22°; C5-C7-C9-Br10 73° | 0.000
2: C1-C2-C4-C5 100°; C2-C4-C5-O6 81°; C4-C5-C7-O8 6°; C5-C7-C9-Br10 79° | 0.004
3: C1-C2-C4-C5 -94°; C2-C4-C5-O6 101°; C4-C5-C7-O8 -27°; C5-C7-C9-Br10 -74° | 0.016
4: C1-C2-C4-C5 96°; C2-C4-C5-O6 91°; C4-C5-C7-O8 -16°; C5-C7-C9-Br10 -179° | 0.018
5: C1-C2-C4-C5 -97°; C2-C4-C5-O6 -90°; C4-C5-C7-O8 14°; C5-C7-C9-Br10 -179° | 0.018

C=C(C)CC(=O)C(=O)CC#CC

1: C1-C2-C4-C5 -104°; C2-C4-C5-O6 -103°; C4-C5-C7-O8 35°; C5-C7-C9-C10 64° | 0.000
2: C1-C2-C4-C5 -96°; C2-C4-C5-O6 -91°; C4-C5-C7-O8 16°; C5-C7-C9-C10 179° | 0.032
3: C1-C2-C4-C5 -111°; C2-C4-C5-O6 1°; C4-C5-C7-O8 4°; C5-C7-C9-C10 179° | 0.053
4: C1-C2-C4-C5 113°; C2-C4-C5-O6 -5°; C4-C5-C7-O8 21°; C5-C7-C9-C10 68° | 0.053
5: C1-C2-C4-C5 113°; C2-C4-C5-O6 -7°; C4-C5-C7-O8 20°; C5-C7-C9-C10 68° | 0.054

C=C(C)CC(=O)C(=O)CC(C)=O

1: C1-C2-C4-C5 108°; C2-C4-C5-O6 103°; C4-C5-C7-O8 -22°; C5-C7-C9-C10 -57°; C7-C9-C10-C11 161° | 0.000
2: C1-C2-C4-C5 -111°; C2-C4-C5-O6 3°; C4-C5-C7-O8 -27°; C5-C7-C9-C10 -63°; C7-C9-C10-C11 174° | 0.012
3: C1-C2-C4-C5 113°; C2-C4-C5-O6 -8°; C4-C5-C7-O8 24°; C5-C7-C9-C10 62°; C7-C9-C10-C11 -171° | 0.013
4: C1-C2-C4-C5 98°; C2-C4-C5-O6 84°; C4-C5-C7-O8 2°; C5-C7-C9-C10 64°; C7-C9-C10-C11 -157° | 0.022
5: C1-C2-C4-C5 -112°; C2-C4-C5-O6 89°; C4-C5-C7-O8 -12°; C5-C7-C9-C10 -60°; C7-C9-C10-C11 151° | 0.027